Deprotonation enthalpies, calculated (gas phase, 298.15 K, ±0.019 eV):

CC=COO

ion formed	atom	deprotonation enthalpy (eV)
CC=CO[O-]	O	15.668

CC=COS(=O)(=O)O

ion formed	atom	deprotonation enthalpy (eV)
CC=COS(=O)(=O)[O-]	O	13.348